Computed heats of reaction (gas phase, 298.15 K, ±0.7 kcal/mol):

reaction	heat of reaction (kcal/mol)	ΔG (kcal/mol)
O=C1C([SiH3])C1Cl + hydrogen chloride (Cl) -> O=C1CC1[SiH3] + chlorine (ClCl)	25.0	24.6
O=C1C(Cl)C1c1ccc(C(F)(F)F)cc1 + hydrogen chloride (Cl) -> O=C1CC1c1ccc(C(F)(F)F)cc1 + chlorine (ClCl)	24.6	23.8